**Computed conformers (isolated molecules, atoms numbered as in the SMILES, hydrogens last, machine-learned potential, ±0.004 eV)**

c1nc2c(s1)C[C@@H](CN[C@@H]1C[C@@H]3CCCC[C@H]31)NC2

conformer: shape | relative energy (eV)
- 1: C6-C7-C8-N9 -176°; C7-C8-N9-C10 69°; C8-N9-C10-C11 -77°; C11 on C12 equatorial; C10 on C17 equatorial | 0.000
- 2: C6-C7-C8-N9 73°; C7-C8-N9-C10 -159°; C8-N9-C10-C11 180°; C11 on C12 equatorial; C10 on C17 equatorial | 0.013
- 3: C6-C7-C8-N9 -55°; C7-C8-N9-C10 178°; C8-N9-C10-C11 172°; C11 on C12 equatorial; C10 on C17 equatorial | 0.031
- 4: C6-C7-C8-N9 -51°; C7-C8-N9-C10 -72°; C8-N9-C10-C11 -61°; C11 on C12 equatorial; C10 on C17 equatorial | 0.033
- 5: C6-C7-C8-N9 -170°; C7-C8-N9-C10 -173°; C8-N9-C10-C11 49°; C11 on C12 equatorial; C10 on C17 equatorial | 0.035

c1nc2c(s1)C[C@@H](CN[C@@H]1C[C@H]3CCCC[C@@H]31)NC2

- 1: C6-C7-C8-N9 -177°; C7-C8-N9-C10 -167°; C8-N9-C10-C11 -82°; C11 on C12 equatorial; C10 on C17 equatorial | 0.000
- 2: C6-C7-C8-N9 -58°; C7-C8-N9-C10 173°; C8-N9-C10-C11 -85°; C11 on C12 equatorial; C10 on C17 equatorial | 0.005
- 3: C6-C7-C8-N9 -64°; C7-C8-N9-C10 168°; C8-N9-C10-C11 -82°; C11 on C12 equatorial; C10 on C17 equatorial | 0.023
- 4: C6-C7-C8-N9 -175°; C7-C8-N9-C10 -180°; C8-N9-C10-C11 172°; C11 on C12 equatorial; C10 on C17 equatorial | 0.030

c1nc2c(s1)C[C@@H](CN[C@@H]1C[C@H]3CCCC[C@H]31)NC2

- 1: C6-C7-C8-N9 -177°; C7-C8-N9-C10 -169°; C8-N9-C10-C11 -79° | 0.000
- 2: C6-C7-C8-N9 -65°; C7-C8-N9-C10 167°; C8-N9-C10-C11 175° | 0.013
- 3: C6-C7-C8-N9 73°; C7-C8-N9-C10 -168°; C8-N9-C10-C11 177° | 0.098
- 4: C6-C7-C8-N9 -172°; C7-C8-N9-C10 -84°; C8-N9-C10-C11 -73° | 0.116
- 5: C6-C7-C8-N9 178°; C7-C8-N9-C10 175°; C8-N9-C10-C11 171° | 0.123

CCC(=O)CCC(=O)C(N)=O

- 1: C1-C2-C3-O4 -5°; C2-C3-C5-C6 169°; C3-C5-C6-C7 -66°; C5-C6-C7-O8 -10°; C6-C7-C9-N10 -178° | 0.000
- 2: C1-C2-C3-O4 -6°; C2-C3-C5-C6 164°; C3-C5-C6-C7 45°; C5-C6-C7-O8 -140°; C6-C7-C9-N10 -174° | 0.031
- 3: C1-C2-C3-O4 88°; C2-C3-C5-C6 165°; C3-C5-C6-C7 -66°; C5-C6-C7-O8 -10°; C6-C7-C9-N10 -177° | 0.036
- 4: C1-C2-C3-O4 -129°; C2-C3-C5-C6 166°; C3-C5-C6-C7 -66°; C5-C6-C7-O8 -8°; C6-C7-C9-N10 -177° | 0.056
- 5: C1-C2-C3-O4 -1°; C2-C3-C5-C6 180°; C3-C5-C6-C7 -180°; C5-C6-C7-O8 0°; C6-C7-C9-N10 -180° | 0.066

NC(=O)CC(=O)/N=C/C1CCC1

- 1: H13-N1-C2-O3 167°; N1-C2-C4-C5 29°; C2-C4-C5-O6 -22°; C4-C5-N7-C8 -131°; N7-C8-C9-C10 109°; hydrogen bond N1-H···O6 1.98 Å | 0.000
- 2: H13-N1-C2-O3 -167°; N1-C2-C4-C5 -33°; C2-C4-C5-O6 27°; C4-C5-N7-C8 131°; N7-C8-C9-C10 104°; hydrogen bond N1-H···O6 1.98 Å | 0.005
- 3: H13-N1-C2-O3 7°; N1-C2-C4-C5 29°; C2-C4-C5-O6 -23°; C4-C5-N7-C8 -131°; N7-C8-C9-C10 -99°; hydrogen bond N1-H···O6 1.98 Å | 0.019
- 4: H13-N1-C2-O3 -5°; N1-C2-C4-C5 162°; C2-C4-C5-O6 116°; C4-C5-N7-C8 116°; N7-C8-C9-C10 -132° | 0.086

NC(=O)CC(=O)/N=C\C1CCC1

- 1: H13-N1-C2-O3 -9°; N1-C2-C4-C5 -47°; C2-C4-C5-O6 46°; C4-C5-N7-C8 114°; N7-C8-C9-C10 -29°; hydrogen bond N1-H···O6 2.04 Å | 0.000
- 2: H13-N1-C2-O3 -165°; N1-C2-C4-C5 -42°; C2-C4-C5-O6 37°; C4-C5-N7-C8 107°; N7-C8-C9-C10 -129°; hydrogen bond N1-H···O6 2.01 Å | 0.020
- 3: H13-N1-C2-O3 167°; N1-C2-C4-C5 37°; C2-C4-C5-O6 -34°; C4-C5-N7-C8 -109°; N7-C8-C9-C10 -122°; hydrogen bond N1-H···O6 1.99 Å | 0.021
- 4: H13-N1-C2-O3 2°; N1-C2-C4-C5 137°; C2-C4-C5-O6 132°; C4-C5-N7-C8 115°; N7-C8-C9-C10 129° | 0.069
- 5: H13-N1-C2-O3 8°; N1-C2-C4-C5 48°; C2-C4-C5-O6 -52°; C4-C5-N7-C8 -107°; N7-C8-C9-C10 174°; hydrogen bond N1-H···O6 2.06 Å | 0.075